# Reaction thermochemistry (calculated, gas phase, 298.15 K, ±0.6 kcal/mol)

reaction: type; reaction enthalpy (kcal/mol)
CCC(O)C(=O)OCOC -> CC=CC(=O)OCOC + O (water): loss of water; 9.8
CCC(O)C(=O)OCOC(C)=O -> CCC(=O)C(=O)OCOC(C)=O + [H][H] (hydrogen): loss of hydrogen from the alcohol; 22.1
CCC(O)C(=O)OCS -> CCC(=O)C(=O)OCS + [H][H] (hydrogen): loss of hydrogen from the alcohol; 23.1
CCC(O)C(=O)OCS(C)(=O)=O -> CC=CC(=O)OCS(C)(=O)=O + O (water): loss of water; 7.8